Computed enthalpies of isomers (gas phase, 298.15 K, ±0.9 kJ/mol):

**C9H13NO3**

isomer                              ΔH relative to the lowest isomer listed (kJ/mol)
C=C[C@@H](NC(C)=O)O/C=C\[C@H]1CO1   0.0
C=C[C@@H](NC(C)=O)O/C=C/[C@@H]1CO1  0.0
C=C[C@@H](NC(C)=O)O/C=C\[C@@H]1CO1  1.4
C=C[C@@H](NC(C)=O)O/C=C/[C@H]1CO1   4.0

**C8H11BO2**

isomer                 ΔH relative to the lowest isomer listed (kJ/mol)
C=C/C=C/C=C/C=C/B(O)O  0.0
C=C/C=C/C=C/C=C\B(O)O  5.3
C=C/C=C/C=C\C=C\B(O)O  6.3
C=C/C=C/C=C\C=C/B(O)O  14.0

**C9H18OSi**

isomer                      ΔH relative to the lowest isomer listed (kJ/mol)
C=C([SiH3])CO/C=C/C(C)(C)C  0.0
C=C([SiH3])CO/C=C\C(C)(C)C  3.8